Electron affinities of radicals (computed, gas phase, 298.15 K, ±0.6 kcal/mol)

radical	anion	electron affinity (kcal/mol)
[NH]C(O)c1cccc(CCn2c(Cl)ccc2Cl)c1CCO	[NH-]C(O)c1cccc(CCn2c(Cl)ccc2Cl)c1CCO	49.2
NC([O])c1cccc(CCn2c(Cl)ccc2Cl)c1CCO	NC([O-])c1cccc(CCn2c(Cl)ccc2Cl)c1CCO	72.0
NC(O)c1cccc(CCn2c(Cl)ccc2Cl)c1CC[O]	NC(O)c1cccc(CCn2c(Cl)ccc2Cl)c1CC[O-]	61.2
CCN1CCC([NH])CC1	CCN1CCC([NH-])CC1	20.9
[CH2]S(=O)(=O)c1cccc(C(=O)C(Cl)c2conn2)c1	[CH2-]S(=O)(=O)c1cccc(C(=O)C(Cl)c2conn2)c1	63.1
CS(=O)(=O)c1cccc(C(=O)[C](Cl)c2conn2)c1	CS(=O)(=O)c1cccc(C(=O)[C-](Cl)c2conn2)c1	69.7
[CH2]C(=O)OC(N)C(=O)NCC(C)C	[CH2-]C(=O)OC(N)C(=O)NCC(C)C	54.8
CC(=O)O[C](N)C(=O)NCC(C)C	CC(=O)O[C-](N)C(=O)NCC(C)C	27.8
CC(=O)OC(N)C(=O)[N]CC(C)C	CC(=O)OC(N)C(=O)[N-]CC(C)C	72.0
[O]C(=O)C1NC1Cc1ccccc1	O=C([O-])C1NC1Cc1ccccc1	89.7
O=C(O)[C]1NC1Cc1ccccc1	O=C(O)[C-]1NC1Cc1ccccc1	41.4
[O]C(=O)Nc1ncns1	O=C([O-])Nc1ncns1	105.0
O=C(O)[N]c1ncns1	O=C(O)[N-]c1ncns1	87.2